Bonds broken and formed (calculated, isolated molecules, 298.15 K, bond dissociation enthalpies in kJ/mol, ±3 kJ/mol)

CS(=O)(=O)C1CN(Cc2ccccc2)CCO1 + N → NCc1ccccc1 + CS(=O)(=O)C1CNCCO1; broken C-N in CS(=O)(=O)C1CN(Cc2ccccc2)CCO1 293.7, N-H in N 448.6; formed C-N in NCc1ccccc1 305.6, N-H in CS(=O)(=O)C1CNCCO1 400.4; ΔH 742.3 - 706.0 = 36.3 kJ/mol